# Bond lengths and angles (calculated, gas phase, atoms numbered as in the SMILES, hydrogens last)

## NC/C=C/C=C/C=C/Br

bond    length (Å)
N1-C2   1.464
C2-C3   1.493
C3=C4   1.341
C4-C5   1.447
C5=C6   1.347
C6-C7   1.447
C7=C8   1.337
C8-Br9  1.878

angle      value (degrees)
N1-C2-C3   109.7
C2-C3-C4   124.0
C3-C4-C5   123.7
C4-C5-C6   123.7
C5-C6-C7   123.1
C6-C7-C8   122.5
C7-C8-Br9  122.5

## NC/C=C/C=C/C=C\Br

bond    length (Å)
N1-C2   1.464
C2-C3   1.493
C3=C4   1.341
C4-C5   1.447
C5=C6   1.348
C6-C7   1.443
C7=C8   1.338
C8-Br9  1.883

angle      value (degrees)
N1-C2-C3   109.7
C2-C3-C4   124.2
C3-C4-C5   123.5
C4-C5-C6   123.7
C5-C6-C7   122.7
C6-C7-C8   126.8
C7-C8-Br9  123.8

## NC/C=C/C=C\C=C\Br

bond    length (Å)
N1-C2   1.464
C2-C3   1.493
C3=C4   1.341
C4-C5   1.449
C5=C6   1.350
C6-C7   1.449
C7=C8   1.337
C8-Br9  1.878

angle      value (degrees)
N1-C2-C3   109.6
C2-C3-C4   124.1
C3-C4-C5   122.8
C4-C5-C6   126.4
C5-C6-C7   125.6
C6-C7-C8   121.5
C7-C8-Br9  122.6

## NC/C=C/C=C\C=C/C1CC1

bond     length (Å)
N1-C2    1.454
C2-C3    1.504
C3=C4    1.339
C4-C5    1.451
C5=C6    1.347
C6-C7    1.467
C7=C8    1.342
C8-C9    1.471
C9-C10   1.508
C10-C11  1.497
C11-C9   1.513

angle       value (degrees)
N1-C2-C3    117.4
C2-C3-C4    125.1
C3-C4-C5    123.4
C4-C5-C6    125.3
C5-C6-C7    126.6
C6-C7-C8    127.0
C7-C8-C9    126.8
C8-C9-C10   118.1
C8-C9-C11   118.7
C10-C9-C11  59.4
C9-C10-C11  60.5
C10-C11-C9  60.1

## NC/C=C/C=C/C=C/C1CCC1

bond     length (Å)
N1-C2    1.464
C2-C3    1.493
C3=C4    1.341
C4-C5    1.447
C5=C6    1.347
C6-C7    1.447
C7=C8    1.342
C8-C9    1.482
C9-C10   1.552
C10-C11  1.543
C11-C12  1.543
C12-C9   1.552

angle        value (degrees)
N1-C2-C3     109.8
C2-C3-C4     124.0
C3-C4-C5     124.0
C4-C5-C6     123.7
C5-C6-C7     123.9
C6-C7-C8     123.9
C7-C8-C9     125.0
C8-C9-C10    118.9
C8-C9-C12    118.9
C10-C9-C12   87.3
C9-C10-C11   88.5
C10-C11-C12  87.9
C11-C12-C9   88.5

## NC/C=C/C=C/C=C\C1CCC1

bond     length (Å)
N1-C2    1.465
C2-C3    1.497
C3=C4    1.342
C4-C5    1.447
C5=C6    1.348
C6-C7    1.448
C7=C8    1.346
C8-C9    1.484
C9-C10   1.552
C10-C11  1.543
C11-C12  1.543
C12-C9   1.552

angle        value (degrees)
N1-C2-C3     114.6
C2-C3-C4     124.1
C3-C4-C5     124.1
C4-C5-C6     123.8
C5-C6-C7     123.0
C6-C7-C8     126.4
C7-C8-C9     127.4
C8-C9-C10    118.3
C8-C9-C12    118.5
C10-C9-C12   87.2
C9-C10-C11   88.4
C10-C11-C12  87.9
C11-C12-C9   88.4